Conformers (computed, gas phase, atoms numbered as in the SMILES, hydrogens last, ±0.4 kJ/mol)

N#C[C@@](O)([SiH3])Cc1ccc(Cl)cc1

| conformer | shape | ΔE (kJ/mol) |
| --- | --- | --- |
| 1 | C2-C3-O4-H14 -66°; C2-C3-C6-C7 66°; C3-C6-C7-C8 90° | 0.00 |
| 2 | C2-C3-O4-H14 56°; C2-C3-C6-C7 -67°; C3-C6-C7-C8 80° | 6.12 |
| 3 | C2-C3-O4-H14 59°; C2-C3-C6-C7 -170°; C3-C6-C7-C8 -74° | 8.64 |
| 4 | C2-C3-O4-H14 50°; C2-C3-C6-C7 56°; C3-C6-C7-C8 84° | 8.78 |
| 5 | C2-C3-O4-H14 -179°; C2-C3-C6-C7 -67°; C3-C6-C7-C8 80° | 14.57 |

O/N=C\c1ccnc2ncncc12

| conformer | shape | ΔE (kJ/mol) |
| --- | --- | --- |
| 1 | H14-O1-N2-C3 -179°; N2-C3-C4-C5 121° | 0.00 |
| 2 | H14-O1-N2-C3 176°; N2-C3-C4-C5 36° | 0.62 |

C=C[C@@]12CCCCC[C@@]13CCCCC[C@@H]3CCC2

| conformer | shape | ΔE (kJ/mol) |
| --- | --- | --- |
| 1 | C1-C2-C3-C4 103°; C2 on C3 axial; C4 on C3 equatorial; C8 on C9 axial; C10 on C9 equatorial; C14 on C15 equatorial | 0.00 |
| 2 | C1-C2-C3-C4 100°; C2 on C3 axial; C4 on C3 equatorial; C8 on C9 axial; C10 on C9 equatorial; C14 on C15 equatorial | 2.63 |
| 3 | C1-C2-C3-C4 -12°; C2 on C3 axial; C4 on C3 equatorial; C8 on C9 axial; C10 on C9 equatorial; C14 on C15 equatorial | 14.54 |
| 4 | C1-C2-C3-C4 1° | 21.19 |
| 5 | C1-C2-C3-C4 113° | 23.91 |

C=C[C@@]12CCCCC[C@@]13CCCCC[C@H]3CCC2

| conformer | shape | ΔE (kJ/mol) |
| --- | --- | --- |
| 1 | C1-C2-C3-C4 109°; C2 on C3 equatorial; C4 on C3 axial; C8 on C9 equatorial; C10 on C9 axial; C14 on C15 equatorial | 0.00 |
| 2 | C1-C2-C3-C4 102°; C2 on C3 axial; C4 on C3 equatorial; C8 on C9 axial; C10 on C9 equatorial; C14 on C15 axial | 9.56 |
| 3 | C1-C2-C3-C4 114°; C2 on C3 axial; C4 on C3 equatorial; C8 on C9 axial; C10 on C9 equatorial; C14 on C15 axial | 13.98 |
| 4 | C1-C2-C3-C4 -36°; C2 on C3 axial; C4 on C3 equatorial; C8 on C9 axial; C10 on C9 equatorial; C14 on C15 axial | 16.32 |

C=C[C@@]12CCCCC[C@]13CCCCC[C@H]3CCC2

| conformer | shape | ΔE (kJ/mol) |
| --- | --- | --- |
| 1 | C1-C2-C3-C4 63° | 0.00 |
| 2 | C1-C2-C3-C4 56° | 0.24 |

CC(C)c1ccc(F)nn1

| conformer | shape | ΔE (kJ/mol) |
| --- | --- | --- |
| 1 | C1-C2-C4-C5 118° | 0.00 |
| 2 | C1-C2-C4-C5 -61° | 0.08 |